Reaction energies (calculated, gas phase, 298.15 K, machine-learned potential, ±0.6 kcal/mol):

reaction: reaction enthalpy (kcal/mol) | ΔG (kcal/mol)
CC(C)c1cc(C#N)n[nH]1 + water, O ⇌ CC(C)c1cc(C(N)=O)n[nH]1: -22.0 | -11.1
CC(C)c1cc(C#N)n[nH]1 + methane, C ⇌ ethane, CC + CCc1cc(C#N)n[nH]1: 4.1 | 2.9
CC(C)c1cc(C#N)n[nH]1 + nitric acid, O[N+](=O)[O-] ⇌ CC(C)c1[nH]nc(C#N)c1[N+](=O)[O-] + water, O: -24.6 | -22.7